**Calculated conformers (isolated molecules, atoms numbered as in the SMILES, hydrogens last, from a machine-learned potential, ±0.4 kJ/mol)**

NS(=O)(=O)[C@@H]1NCN[C@H]2CNCCCC[C@@H]21

conformer,shape,relative energy (kJ/mol)
1,H17-N1-S2-O3 166°; N1-S2-C5-N6 -44°; S2 on C5 axial; C10 on C9 equatorial; C15 on C16 equatorial,0.0
2,H17-N1-S2-O3 38°; N1-S2-C5-N6 -49°; S2 on C5 axial; C10 on C9 equatorial; C15 on C16 equatorial,6.8
3,H17-N1-S2-O3 -162°; N1-S2-C5-N6 -55°; S2 on C5 axial; C10 on C9 equatorial; C15 on C16 equatorial,9.8
4,H17-N1-S2-O3 136°; N1-S2-C5-N6 -162°; S2 on C5 axial; C10 on C9 equatorial; C15 on C16 equatorial,20.7
5,H17-N1-S2-O3 46°; N1-S2-C5-N6 20°; hydrogen bond N1-H···N8 2.22 Å,21.8

NS(=O)(=O)[C@@H]1NCN[C@H]2CNCCCC[C@H]21

conformer,shape,relative energy (kJ/mol)
1,H17-N1-S2-O3 130°; N1-S2-C5-N6 -165°; S2 on C5 axial; C10 on C9 equatorial; C15 on C16 axial,0.0
2,H17-N1-S2-O3 -23°; N1-S2-C5-N6 -61°; S2 on C5 axial; C10 on C9 equatorial; C15 on C16 axial,14.9
3,H17-N1-S2-O3 123°; N1-S2-C5-N6 -162°; S2 on C5 axial; C10 on C9 equatorial; C15 on C16 axial,19.9
4,H17-N1-S2-O3 -135°; N1-S2-C5-N6 74°,25.3

NS(=O)(=O)[C@@H]1O[C@@H]2C[C@@H]3CCNC[C@@]312

conformer,shape,relative energy (kJ/mol)
1,H15-N1-S2-O3 46°; N1-S2-C5-O6 -60°; C8 on C9 equatorial; C5 on C14 axial; C7 on C14 equatorial,0.0
2,H15-N1-S2-O3 -158°; N1-S2-C5-O6 180°; C8 on C9 equatorial; C5 on C14 axial; C7 on C14 equatorial; hydrogen bond N1-H···N12 2.08 Å,5.6
3,H15-N1-S2-O3 -55°; N1-S2-C5-O6 -53°; C8 on C9 equatorial; C5 on C14 axial; C7 on C14 equatorial,9.2
4,H15-N1-S2-O3 119°; N1-S2-C5-O6 -59°; C8 on C9 equatorial; C5 on C14 axial; C7 on C14 equatorial,11.8
5,H15-N1-S2-O3 -121°; N1-S2-C5-O6 52°; C8 on C9 equatorial; C5 on C14 axial; C7 on C14 equatorial,13.3

NS(=O)(=O)[C@@H]1O[C@@H]2C[C@H]3CCNC[C@@]312

conformer,shape,relative energy (kJ/mol)
1,H15-N1-S2-O3 -49°; N1-S2-C5-O6 -63°,0.0
2,H15-N1-S2-O3 -135°; N1-S2-C5-O6 -71°,3.2
3,H15-N1-S2-O3 134°; N1-S2-C5-O6 170°,8.9
4,H15-N1-S2-O3 129°; N1-S2-C5-O6 -76°,9.0